# Proton affinities of C=C(c1ccc([N+](=O)[O-])cc1)C1CO1, calculated (gas phase, 298.15 K, ±2 kJ/mol)

ion formed: atom | proton affinity (kJ/mol)
C=C(c1ccc([N+](=O)[O-])cc1)C1C[OH+]1: O | 778.6